Electron affinities of radicals (calculated, gas phase, 298.15 K, ±2 kJ/mol)

| radical | anion | electron affinity (kJ/mol) |
| --- | --- | --- |
| COC(=O)[CH]P(C)(C)=O | COC(=O)[CH-]P(C)(C)=O | 266.0 |